**Interaction energies (calculated, isolated molecules, molecules kept rigid in the shapes that they have in contact, zero with the same shapes far apart, machine-learned potential, ±0.4 kJ/mol)**

CSSCN and CS, H···S

{"distance_angstrom": 2.50, "interaction_energy_kj_per_mol": -9}
{"distance_angstrom": 2.70, "interaction_energy_kj_per_mol": -16}
{"distance_angstrom": 2.90, "interaction_energy_kj_per_mol": -17}
{"distance_angstrom": 3.10, "interaction_energy_kj_per_mol": -16}
{"distance_angstrom": 3.30, "interaction_energy_kj_per_mol": -14}
{"distance_angstrom": 3.60, "interaction_energy_kj_per_mol": -11}
{"distance_angstrom": 3.90, "interaction_energy_kj_per_mol": -8}
{"distance_angstrom": 4.40, "interaction_energy_kj_per_mol": -5}
{"distance_angstrom": 4.90, "interaction_energy_kj_per_mol": -3}
{"distance_angstrom": 5.90, "interaction_energy_kj_per_mol": -1}
{"distance_angstrom": 6.90, "interaction_energy_kj_per_mol": -1}
{"distance_angstrom": 8.90, "interaction_energy_kj_per_mol": 0}

ClCl and O=S=O, Cl···O

{"distance_angstrom": 2.54, "interaction_energy_kj_per_mol": -1}
{"distance_angstrom": 2.74, "interaction_energy_kj_per_mol": -7}
{"distance_angstrom": 2.94, "interaction_energy_kj_per_mol": -8}
{"distance_angstrom": 3.14, "interaction_energy_kj_per_mol": -7}
{"distance_angstrom": 3.34, "interaction_energy_kj_per_mol": -6}
{"distance_angstrom": 3.64, "interaction_energy_kj_per_mol": -4}
{"distance_angstrom": 3.94, "interaction_energy_kj_per_mol": -3}
{"distance_angstrom": 4.44, "interaction_energy_kj_per_mol": -2}
{"distance_angstrom": 4.94, "interaction_energy_kj_per_mol": -1}
{"distance_angstrom": 5.94, "interaction_energy_kj_per_mol": 0}
{"distance_angstrom": 6.94, "interaction_energy_kj_per_mol": 0}
{"distance_angstrom": 8.94, "interaction_energy_kj_per_mol": 0}

C=NO and c1cnc[nH]1, H···N

{"distance_angstrom": 1.42, "interaction_energy_kj_per_mol": -12}
{"distance_angstrom": 1.62, "interaction_energy_kj_per_mol": -38}
{"distance_angstrom": 1.82, "interaction_energy_kj_per_mol": -44}
{"distance_angstrom": 2.02, "interaction_energy_kj_per_mol": -41}
{"distance_angstrom": 2.22, "interaction_energy_kj_per_mol": -35}
{"distance_angstrom": 2.52, "interaction_energy_kj_per_mol": -26}
{"distance_angstrom": 2.82, "interaction_energy_kj_per_mol": -19}
{"distance_angstrom": 3.32, "interaction_energy_kj_per_mol": -11}
{"distance_angstrom": 3.82, "interaction_energy_kj_per_mol": -6}
{"distance_angstrom": 4.82, "interaction_energy_kj_per_mol": -3}
{"distance_angstrom": 5.82, "interaction_energy_kj_per_mol": -1}
{"distance_angstrom": 7.82, "interaction_energy_kj_per_mol": 0}